## Isomers, computed (gas phase, 298.15 K)

### C12H11NO (±3 kJ/mol)

| isomer | relative enthalpy (kJ/mol) |
| --- | --- |
| CC(=O)c1ccc2ccc(C)cc2n1 | 0.0 |
| CCc1ccc2ccc(C=O)cc2n1 | 24.2 |
| CNc1ccc2ccccc2c1C=O | 32.1 |
| Oc1cccnc1Cc1ccccc1 | 42.4 |
| COc1cc(-c2ccccc2)ccn1 | 56.4 |
| N#CC1=CCC[C@H]1Oc1ccccc1 | 142.6 |

### C11H10S (±2 kJ/mol)

| isomer | relative enthalpy (kJ/mol) |
| --- | --- |
| Cc1ccc2cccc(S)c2c1 | 0.0 |
| Cc1ccc(-c2ccccc2)s1 | 32.8 |
| 2-(4-methylphenyl)thiophene (Cc1ccc(-c2cccs2)cc1) | 33.1 |
| C#CC/C=C/c1cccc(S)c1 | 254.3 |
| C#C/C=C(\c1cccs1)C1CC1 | 341.8 |
| C#C/C(=C/c1cccs1)C1CC1 | 344.9 |
| CC#C[C@@H]1[C@H]2[C@H](c3cccs3)[C@@H]12 | 426.5 |

### C13H13NO (±1 kJ/mol)

| isomer | relative enthalpy (kJ/mol) |
| --- | --- |
| C=C/C=C(/C(=O)CC=C)c1ccncc1 | 0.0 |
| C=C/C=C(\C(=O)CC=C)c1ccncc1 | 4.9 |

### C20H24N2O (±4 kJ/mol)

| isomer | relative enthalpy (kJ/mol) |
| --- | --- |
| O=C(Nc1ccc2ccccc2c1)N[C@]12CCCC[C@@H]1CCC2 | 0.0 |
| CC(=O)Nc1cccc2c1[C@H]([C@H](C)c1ccc(CN)cc1)CC2 | 41.5 |
| C(=N\c1cccc(CCC[C@H]2CCCCO2)n1)/c1ccccc1 | 165.0 |